## Computed vibrations (isolated molecules, harmonic)

### O[C@H](F)C[C@H]1CO1, C4H7FO2

Harmonic vibrations (cm^-1): 73, 137, 200, 346, 370, 423, 514, 559, 711, 783, 845, 912, 929, 959, 1033, 1104, 1123, 1163, 1179, 1191, 1258, 1292, 1330, 1378, 1390, 1456, 1475, 1494, 1534, 3063, 3111, 3117, 3119, 3169, 3218, 3752
Zero-point energy: 297.3 kJ/mol
Entropy at 298.15 K (vibrations below 60 cm^-1 counted as 60): 344.1 J/(mol K)
Rotational constants (GHz): 5.139, 1.837, 1.677

### CO[C@]1(Br)CCC[C@H](P(C)C)C1, C9H18BrOP

Harmonic vibrations (cm^-1): 42, 60, 116, 119, 133, 178, 192, 196, 218, 233, 240, 251, 279, 296, 320, 336, 342, 416, 462, 484, 536, 577, 689, 727, 761, 803, 826, 867, 875, 882, 907, 923, 959, 965, 976, 1044, 1075, 1109, 1117, 1132, 1176, 1182, 1191, 1222, 1240, 1277, 1285, 1309, 1315, 1331, 1338, 1371, 1382, 1389, 1396, 1465, 1471, 1473, 1475, 1476, 1484, 1486, 1493, 1501, 1509, 1516, 3010, 3013, 3018, 3023, 3025, 3027, 3034, 3047, 3082, 3094, 3103, 3107, 3110, 3112, 3113, 3130, 3130, 3157
Zero-point energy: 680.4 kJ/mol
Entropy at 298.15 K (vibrations below 60 cm^-1 counted as 60): 503.4 J/(mol K)
Rotational constants (GHz): 0.965, 0.354, 0.337

### NCc1ncc(Br)cn1, C5H6BrN3

Harmonic vibrations (cm^-1): 19, 84, 162, 242, 250, 298, 331, 406, 435, 503, 640, 663, 764, 826, 907, 925, 957, 987, 1032, 1131, 1143, 1165, 1200, 1275, 1303, 1374, 1393, 1406, 1461, 1487, 1587, 1605, 1677, 3044, 3121, 3186, 3186, 3505, 3586
Zero-point energy: 294.7 kJ/mol
Entropy at 298.15 K (vibrations below 60 cm^-1 counted as 60): 390.3 J/(mol K)
Rotational constants (GHz): 4.759, 0.470, 0.433

### COC[C@H](O[C@H](C(F)F)n1cncn1)C(F)(F)F, C8H10F5N3O2

Harmonic vibrations (cm^-1): 34, 40, 59, 63, 69, 84, 104, 123, 153, 161, 188, 225, 248, 263, 280, 312, 339, 358, 376, 452, 507, 513, 545, 575, 599, 635, 675, 696, 784, 832, 843, 879, 911, 925, 968, 987, 1018, 1069, 1082, 1130, 1140, 1157, 1163, 1166, 1177, 1191, 1213, 1220, 1226, 1242, 1272, 1285, 1307, 1328, 1332, 1375, 1386, 1389, 1412, 1416, 1433, 1443, 1481, 1484, 1503, 1508, 1524, 1550, 3002, 3008, 3046, 3072, 3092, 3120, 3135, 3149, 3273, 3278
Zero-point energy: 530.0 kJ/mol
Entropy at 298.15 K (vibrations below 60 cm^-1 counted as 60): 560.0 J/(mol K)
Rotational constants (GHz): 0.567, 0.363, 0.261